**Conformers, calculated (isolated molecules, atoms numbered as in the SMILES, hydrogens last, ±0.4 kJ/mol)**

C[Si](C)(C)[C@H]1C[C@H]2[C@H](CC[C@@H]2NN)[C@@](CN)(B(O)OC=O)N1

{"conformer": "1", "shape": "C1-Si2-C5-C6 -180°; C10-C11-N12-N13 65°; C11-N12-N13-H43 159°; C8-C14-C15-N16 174°; C14-C15-N16-H47 78°; Si2 on C5 equatorial; C11 on C7 axial; C9 on C8 equatorial; C15 on C14 axial; B17 on C14 equatorial; hydrogen bond O18-H···O21 1.88 Å", "delta_e_kj_per_mol": 0.00}
{"conformer": "2", "shape": "C1-Si2-C5-C6 62°; C10-C11-N12-N13 -69°; C11-N12-N13-H43 -91°; C8-C14-C15-N16 170°; C14-C15-N16-H47 177°; hydrogen bond O18-H···O21 1.90 Å", "delta_e_kj_per_mol": 5.15}
{"conformer": "3", "shape": "C1-Si2-C5-C6 59°; C10-C11-N12-N13 -66°; C11-N12-N13-H43 -83°; C8-C14-C15-N16 178°; C14-C15-N16-H47 81°; hydrogen bond O18-H···N16 1.86 Å", "delta_e_kj_per_mol": 9.74}
{"conformer": "4", "shape": "C1-Si2-C5-C6 62°; C10-C11-N12-N13 -70°; C11-N12-N13-H43 148°; C8-C14-C15-N16 172°; C14-C15-N16-H47 64°; hydrogen bond O18-H···N22 2.22 Å", "delta_e_kj_per_mol": 12.79}
{"conformer": "5", "shape": "C1-Si2-C5-C6 -72°; C10-C11-N12-N13 61°; C11-N12-N13-H43 76°; C8-C14-C15-N16 62°; C14-C15-N16-H47 168°; hydrogen bond O18-H···N16 1.80 Å", "delta_e_kj_per_mol": 17.51}

C[Si](C)(C)[C@H]1C[C@@H]2[C@H](NN)CC[C@H]2[C@](CN)(B(O)OC=O)N1

{"conformer": "1", "shape": "C1-Si2-C5-C6 -71°; C7-C8-N9-N10 -180°; C8-N9-N10-H38 -81°; C13-C14-C15-N16 180°; C14-C15-N16-H47 75°; hydrogen bond O18-H···N22 2.07 Å", "delta_e_kj_per_mol": 0.00}
{"conformer": "2", "shape": "C1-Si2-C5-C6 -73°; C7-C8-N9-N10 177°; C8-N9-N10-H38 -85°; C13-C14-C15-N16 -83°; C14-C15-N16-H47 -75°; hydrogen bond N16-H···O18 2.23 Å; hydrogen bond O18-H···O21 1.88 Å", "delta_e_kj_per_mol": 5.17}
{"conformer": "3", "shape": "C1-Si2-C5-C6 175°; C7-C8-N9-N10 176°; C8-N9-N10-H38 85°; C13-C14-C15-N16 177°; C14-C15-N16-H47 160°", "delta_e_kj_per_mol": 5.92}
{"conformer": "4", "shape": "C1-Si2-C5-C6 56°; C7-C8-N9-N10 174°; C8-N9-N10-H38 86°; C13-C14-C15-N16 -83°; C14-C15-N16-H47 84°", "delta_e_kj_per_mol": 8.85}
{"conformer": "5", "shape": "C1-Si2-C5-C6 55°; C7-C8-N9-N10 -56°; C8-N9-N10-H38 27°; C13-C14-C15-N16 176°; C14-C15-N16-H47 -82°", "delta_e_kj_per_mol": 11.86}

FC(F)(F)[C@H]1CCC=C[C@@H]1CCl

{"conformer": "1", "shape": "F1-C2-C5-C6 175°; C9-C10-C11-Cl12 -65°", "delta_e_kj_per_mol": 0.00}
{"conformer": "2", "shape": "F1-C2-C5-C6 -69°; C9-C10-C11-Cl12 171°", "delta_e_kj_per_mol": 1.51}
{"conformer": "3", "shape": "F1-C2-C5-C6 -63°; C9-C10-C11-Cl12 66°", "delta_e_kj_per_mol": 3.27}
{"conformer": "4", "shape": "F1-C2-C5-C6 -70°; C9-C10-C11-Cl12 -67°", "delta_e_kj_per_mol": 5.87}
{"conformer": "5", "shape": "F1-C2-C5-C6 51°; C9-C10-C11-Cl12 59°", "delta_e_kj_per_mol": 6.70}